## Heats of reaction, calculated (gas phase, 298.15 K, machine-learned potential, ±0.7 kcal/mol)

reaction,type,heat of reaction (kcal/mol),ΔG (kcal/mol)
COC=CC=CCC(=O)O + hydrogen ([H][H]) ⇌ COC=CCCCC(=O)O,hydrogenation of the C=C bond,-24.7,-15.9
COC=CC=CCC(=O)O ⇌ CC=CC=COC + carbon dioxide (O=C=O),loss of carbon dioxide,-7.5,-18.0
COC=CC=CCC(=O)O + ethylene (C=C) ⇌ COC1C=CC(CC(=O)O)CC1,Diels-Alder reaction with ethylene,-36.8,-22.6
COC=CC=CCC(=O)O + chlorine (ClCl) ⇌ O=C(O)CC=CC=COCCl + hydrogen chloride (Cl),chlorination of a saturated carbon,-28.3,-27.8
COC=CC=CCC(=O)O + bromine (BrBr) ⇌ COC=CC(Br)C(Br)CC(=O)O,addition of bromine to the C=C bond,-24.5,-12.6
COC=CC=CCC(=O)O + methanol (CO) ⇌ COC=CC=CCC(=O)OC + water (O),esterification with methanol,-4.8,-3.4
COC=CC=CCC(=O)O + methylamine (CN) ⇌ CNC(=O)CC=CC=COC + water (O),condensation of the acid with methylamine,-6.3,-5.7
COC=CC=CCC(=O)O + water (O) ⇌ COCC(O)C=CCC(=O)O,addition of water to the C=C bond,-3.3,7.8